Conformers, computed (isolated molecules, atoms numbered as in the SMILES, hydrogens last, machine-learned potential, ±0.1 kcal/mol)

NC[C@@H]1CC[C@H](O)C[C@@H]2SCC[C@H]12:

conformer  shape                                                    energy above the lowest (kcal/mol)
1          H14-N1-C2-C3 172°; N1-C2-C3-C4 -68°; C5-C6-O7-H24 174°   0.00
2          H14-N1-C2-C3 66°; N1-C2-C3-C4 177°; C5-C6-O7-H24 49°     0.42
3          H14-N1-C2-C3 63°; N1-C2-C3-C4 -69°; C5-C6-O7-H24 174°    0.52
4          H14-N1-C2-C3 -55°; N1-C2-C3-C4 -69°; C5-C6-O7-H24 51°    0.85
5          H14-N1-C2-C3 -56°; N1-C2-C3-C4 -54°; C5-C6-O7-H24 -180°  1.49

C=CN1CN[C@@H](CCO)[C@H](NC(C)=O)C1:

conformer  shape                                                                                                                          energy above the lowest (kcal/mol)
1          C1-C2-N3-C4 -150°; N5-C6-C7-C8 -158°; C6-C7-C8-O9 -68°; C7-C8-O9-H27 84°; C6-C10-N11-C12 74°; hydrogen bond O9-H···O14 1.85 Å  0.00
2          C1-C2-N3-C4 -8°; N5-C6-C7-C8 -124°; C6-C7-C8-O9 -66°; C7-C8-O9-H27 -83°; C6-C10-N11-C12 161°; hydrogen bond N11-H···O9 2.08 Å  0.97
3          C1-C2-N3-C4 142°; N5-C6-C7-C8 66°; C6-C7-C8-O9 -60°; C7-C8-O9-H27 38°; C6-C10-N11-C12 -60°; hydrogen bond O9-H···N5 1.98 Å     1.92
4          C1-C2-N3-C4 143°; N5-C6-C7-C8 -80°; C6-C7-C8-O9 60°; C7-C8-O9-H27 178°; C6-C10-N11-C12 104°; hydrogen bond N5-H···O9 2.13 Å    2.38
5          C1-C2-N3-C4 -7°; N5-C6-C7-C8 -63°; C6-C7-C8-O9 178°; C7-C8-O9-H27 62°; C6-C10-N11-C12 156°                                     2.44

CP(C)(=O)[C@@H]1CCC[C@@H](C=O)C1:

conformer  shape                                                                        energy above the lowest (kcal/mol)
1          C1-P2-C5-C6 -174°; C8-C9-C10-O11 130°; P2 on C5 equatorial; C10 on C9 axial  0.00
2          C1-P2-C5-C6 -61°; C8-C9-C10-O11 -6°; P2 on C5 equatorial; C10 on C9 axial    1.06
3          C1-P2-C5-C6 -164°; C8-C9-C10-O11 2°; P2 on C5 axial; C10 on C9 equatorial    1.32
4          C1-P2-C5-C6 74°; C8-C9-C10-O11 -9°; P2 on C5 equatorial; C10 on C9 axial     1.92

C[C@@H](CC(=O)O)c1ccc(CCCc2cn[nH]c2)nc1O:

conformer  shape                                                                                                                                                           energy above the lowest (kcal/mol)
1          C1-C2-C3-C4 90°; C2-C3-C4-O5 -62°; C3-C4-O6-H28 -163°; C1-C2-C7-C8 173°; C9-C10-C11-C12 139°; hydrogen bond O6-H···N16 1.78 Å; hydrogen bond N17-H···O5 2.04 Å  0.00
2          C1-C2-C3-C4 61°; C2-C3-C4-O5 -74°; C3-C4-O6-H28 -2°; C1-C2-C7-C8 -39°; C9-C10-C11-C12 -69°; hydrogen bond O6-H···N16 1.83 Å                                     1.07
3          C1-C2-C3-C4 -71°; C2-C3-C4-O5 -14°; C3-C4-O6-H28 178°; C1-C2-C7-C8 113°; C9-C10-C11-C12 -123°                                                                   3.45
4          C1-C2-C3-C4 -168°; C2-C3-C4-O5 21°; C3-C4-O6-H28 -178°; C1-C2-C7-C8 120°; C9-C10-C11-C12 118°                                                                   3.83
5          C1-C2-C3-C4 -70°; C2-C3-C4-O5 -14°; C3-C4-O6-H28 178°; C1-C2-C7-C8 114°; C9-C10-C11-C12 -71°                                                                    4.06

COc1ccc(C(O)(O)CCO)cc1:

conformer  shape                                                                                                                                                            energy above the lowest (kcal/mol)
1          C1-O2-C3-C4 0°; C5-C6-C7-O8 20°; C6-C7-O8-H20 -161°; C6-C7-O9-H21 -63°; C6-C7-C10-C11 -174°; hydrogen bond O8-H···O12 1.89 Å                                     0.00
2          C1-O2-C3-C4 179°; C5-C6-C7-O8 -164°; C6-C7-O8-H20 -164°; C6-C7-O9-H21 -62°; C6-C7-C10-C11 -177°; hydrogen bond O8-H···O12 1.93 Å                                 0.46
3          C1-O2-C3-C4 -179°; C5-C6-C7-O8 50°; C6-C7-O8-H20 50°; C6-C7-O9-H21 -174°; C6-C7-C10-C11 -60°; hydrogen bond O12-H···O9 2.07 Å                                    1.25
4          C1-O2-C3-C4 179°; C5-C6-C7-O8 -150°; C6-C7-O8-H20 -175°; C6-C7-O9-H21 -56°; C6-C7-C10-C11 -63°; hydrogen bond O12-H···O9 1.98 Å                                  1.35
5          C1-O2-C3-C4 179°; C5-C6-C7-O8 -165°; C6-C7-O8-H20 179°; C6-C7-O9-H21 -61°; C6-C7-C10-C11 161°; hydrogen bond O8-H···O12 2.05 Å; hydrogen bond O12-H···O9 2.10 Å  1.71

O=C(O)NCc1ccccc1S(=O)(=O)CC(=O)C(F)F:

conformer  shape                                                                                                                          energy above the lowest (kcal/mol)
1          O1-C2-O3-H21 0°; O1-C2-N4-C5 9°; C2-N4-C5-C6 81°; N4-C5-C6-C7 -94°; C10-C11-S12-O13 12°; hydrogen bond N4-H···O14 2.22 Å       0.00
2          O1-C2-O3-H21 1°; O1-C2-N4-C5 -4°; C2-N4-C5-C6 75°; N4-C5-C6-C7 40°; C10-C11-S12-O13 10°                                        0.61
3          O1-C2-O3-H21 0°; O1-C2-N4-C5 -9°; C2-N4-C5-C6 -81°; N4-C5-C6-C7 95°; C10-C11-S12-O13 -12°; hydrogen bond N4-H···O14 2.20 Å     1.04
4          O1-C2-O3-H21 -1°; O1-C2-N4-C5 -10°; C2-N4-C5-C6 -80°; N4-C5-C6-C7 92°; C10-C11-S12-O13 -122°; hydrogen bond N4-H···O13 2.22 Å  1.68
5          O1-C2-O3-H21 0°; O1-C2-N4-C5 164°; C2-N4-C5-C6 -64°; N4-C5-C6-C7 120°; C10-C11-S12-O13 154°                                    1.70